Calculated conformers (gas phase, atoms numbered as in the SMILES, hydrogens last, machine-learned potential, ±0.1 kcal/mol):

COc1ccc(CC(F)=S)cc1

| conformer | shape | energy above the lowest (kcal/mol) |
| --- | --- | --- |
| 1 | C1-O2-C3-C4 0°; C5-C6-C7-C8 92°; C6-C7-C8-F9 -70° | 0.00 |
| 2 | C1-O2-C3-C4 180°; C5-C6-C7-C8 91°; C6-C7-C8-F9 -71° | 0.01 |

CP(C)C(=S)CBr

| conformer | shape | energy above the lowest (kcal/mol) |
| --- | --- | --- |
| 1 | C1-P2-C4-S5 138°; P2-C4-C6-Br7 -52° | 0.00 |
| 2 | C1-P2-C4-S5 31°; P2-C4-C6-Br7 98° | 0.02 |
| 3 | C1-P2-C4-S5 -13°; P2-C4-C6-Br7 57° | 1.98 |

CP(C)C(=S)CC1CC1

| conformer | shape | energy above the lowest (kcal/mol) |
| --- | --- | --- |
| 1 | C1-P2-C4-S5 -32°; P2-C4-C6-C7 60°; C4-C6-C7-C8 147° | 0.00 |
| 2 | C1-P2-C4-S5 -18°; P2-C4-C6-C7 98°; C4-C6-C7-C8 -83° | 0.11 |
| 3 | C1-P2-C4-S5 29°; P2-C4-C6-C7 101°; C4-C6-C7-C8 81° | 0.29 |
| 4 | C1-P2-C4-S5 -28°; P2-C4-C6-C7 77°; C4-C6-C7-C8 -157° | 0.33 |
| 5 | C1-P2-C4-S5 -96°; P2-C4-C6-C7 -53°; C4-C6-C7-C8 -149° | 2.05 |

CP(C)C(=S)Cc1ccc(F)cc1

| conformer | shape | energy above the lowest (kcal/mol) |
| --- | --- | --- |
| 1 | C1-P2-C4-S5 -34°; P2-C4-C6-C7 55°; C4-C6-C7-C8 -126° | 0.00 |
| 2 | C1-P2-C4-S5 -14°; P2-C4-C6-C7 89°; C4-C6-C7-C8 83° | 0.28 |
| 3 | C1-P2-C4-S5 -14°; P2-C4-C6-C7 93°; C4-C6-C7-C8 -89° | 0.29 |
| 4 | C1-P2-C4-S5 128°; P2-C4-C6-C7 -76°; C4-C6-C7-C8 -78° | 0.31 |

CP(C)CC(=S)B(O)O

| conformer | shape | energy above the lowest (kcal/mol) |
| --- | --- | --- |
| 1 | C1-P2-C4-C5 -42°; P2-C4-C5-S6 -90°; C4-C5-B7-O8 9°; C5-B7-O8-H18 178°; C5-B7-O9-H19 -2° | 0.00 |
| 2 | C1-P2-C4-C5 65°; P2-C4-C5-S6 80°; C4-C5-B7-O8 -7°; C5-B7-O8-H18 -179°; C5-B7-O9-H19 1° | 1.59 |
| 3 | C1-P2-C4-C5 -176°; P2-C4-C5-S6 113°; C4-C5-B7-O8 24°; C5-B7-O8-H18 8°; C5-B7-O9-H19 -6° | 2.28 |
| 4 | C1-P2-C4-C5 -39°; P2-C4-C5-S6 -91°; C4-C5-B7-O8 13°; C5-B7-O8-H18 0°; C5-B7-O9-H19 -3° | 3.88 |

CP(C)CC(=S)C(N)=O

| conformer | shape | energy above the lowest (kcal/mol) |
| --- | --- | --- |
| 1 | C1-P2-C4-C5 43°; P2-C4-C5-S6 90°; C4-C5-C7-N8 167°; C5-C7-N8-H18 174° | 0.00 |
| 2 | C1-P2-C4-C5 64°; P2-C4-C5-S6 82°; C4-C5-C7-N8 168°; C5-C7-N8-H18 8° | 1.63 |
| 3 | C1-P2-C4-C5 84°; P2-C4-C5-S6 -97°; C4-C5-C7-N8 -164°; C5-C7-N8-H18 -7° | 1.70 |